# Conformers (computed, isolated molecules, atoms numbered as in the SMILES, hydrogens last, ±0.004 eV)

## C=C(CCC(C)C)Oc1ccnc(OC)n1

conformer: shape | energy above the lowest (eV)
1: C1-C2-C3-C4 -127°; C2-C3-C4-C5 56°; C3-C4-C5-C6 62°; C1-C2-O8-C9 -120°; C2-O8-C9-C10 -172° | 0.000
2: C1-C2-C3-C4 121°; C2-C3-C4-C5 -177°; C3-C4-C5-C6 174°; C1-C2-O8-C9 118°; C2-O8-C9-C10 173° | 0.020
3: C1-C2-C3-C4 -98°; C2-C3-C4-C5 -63°; C3-C4-C5-C6 177°; C1-C2-O8-C9 -113°; C2-O8-C9-C10 -175° | 0.034
4: C1-C2-C3-C4 -94°; C2-C3-C4-C5 -61°; C3-C4-C5-C6 -61°; C1-C2-O8-C9 -114°; C2-O8-C9-C10 -173° | 0.035
5: C1-C2-C3-C4 -126°; C2-C3-C4-C5 57°; C3-C4-C5-C6 63°; C1-C2-O8-C9 -121°; C2-O8-C9-C10 -168° | 0.036

## CC(=O)O[C@H]1C(=O)N[C@H]1CN

1: C1-C2-O4-C5 -177°; C2-O4-C5-C6 180°; N8-C9-C10-N11 -64°; C9-C10-N11-H20 168° | 0.000
2: C1-C2-O4-C5 -176°; C2-O4-C5-C6 174°; N8-C9-C10-N11 -173°; C9-C10-N11-H20 -47°; hydrogen bond N11-H···O3 2.24 Å | 0.029
3: C1-C2-O4-C5 -177°; C2-O4-C5-C6 177°; N8-C9-C10-N11 40°; C9-C10-N11-H20 70° | 0.058